## Reaction energies, computed (gas phase, 298.15 K, from a machine-learned potential, ±2 kJ/mol)

reaction: type | reaction enthalpy (kJ/mol)
O=S(=O)(O)CC1CCC1 + [H][H] (hydrogen) ⇌ CCCCCS(=O)(=O)O: opening of the four-membered ring with hydrogen | -139.3
O=S(=O)(O)CC1CCC1 + C (methane) ⇌ CC1CCC1 (methylcyclobutane) + CS(=O)(=O)O: exchange of groups with methane | 16.1
O=S(=O)(O)CC1CCC1 + ClCl (chlorine) ⇌ O=S(=O)(O)CC1(Cl)CCC1 + Cl (hydrogen chloride): chlorination of a saturated carbon | -132.8
O=S(=O)(O)CC1CCC1 + ClCl (chlorine) ⇌ O=S(=O)(O)CC1CCC1Cl + Cl (hydrogen chloride): chlorination of a saturated carbon | -141.7
O=S(=O)(O)CCCO ⇌ C=CCS(=O)(=O)O + O (water): loss of water | 58.8
O=S(=O)(O)CCCO + ClCl (chlorine) ⇌ O=S(=O)(O)CC(Cl)CO + Cl (hydrogen chloride): chlorination of a saturated carbon | -111.9
O=S(=O)(O)CCCO + C (methane) ⇌ CCO (ethanol) + CCS(=O)(=O)O: exchange of groups with methane | 32.2
O=S(=O)(O)CCCO + C (methane) ⇌ CCCS(=O)(=O)O + CO (methanol): exchange of groups with methane | 45.3
O=S(=O)(O)CCCl + C (methane) ⇌ CCS(=O)(=O)O + CCl (chloromethane): exchange of groups with methane | 10.6
O=S(=O)(O)CCCl ⇌ C=CS(=O)(=O)O + Cl (hydrogen chloride): loss of hydrogen chloride | 71.6
O=S(=O)(O)CCCl + O (water) ⇌ O=S(=O)(O)CCO + Cl (hydrogen chloride): exchange of chlorine for hydroxyl | 10.6
O=S(=O)(O)CCCl + ClCl (chlorine) ⇌ O=S(=O)(O)CC(Cl)Cl + Cl (hydrogen chloride): chlorination of a saturated carbon | -96.7
O=S(=O)(O)CCO + ClCl (chlorine) ⇌ O=S(=O)(O)CC(O)Cl + Cl (hydrogen chloride): chlorination of a saturated carbon | -134.8
O=S(=O)(O)CCO ⇌ C=CS(=O)(=O)O + O (water): loss of water | 60.9
O=S(=O)(O)CCO ⇌ O=CCS(=O)(=O)O + [H][H] (hydrogen): loss of hydrogen from the alcohol | 90.2
O=S(=O)(O)CCO + C (methane) ⇌ CCO (ethanol) + CS(=O)(=O)O: exchange of groups with methane | 22.3
O=S(=O)(O)CCc1ccccc1 + ClCl (chlorine) ⇌ O=S(=O)(O)CCc1ccc(Cl)cc1 + Cl (hydrogen chloride): chlorination of the aromatic ring | -119.8
O=S(=O)(O)CCc1ccccc1 + C (methane) ⇌ CCS(=O)(=O)O + Cc1ccccc1 (toluene): exchange of groups with methane | 17.9
O=S(=O)(O)CCc1ccccc1 + ClCl (chlorine) ⇌ O=S(=O)(O)CC(Cl)c1ccccc1 + Cl (hydrogen chloride): chlorination of a saturated carbon | -115.3
O=S(=O)(O)CCc1ccccc1 + ClCl (chlorine) ⇌ O=S(=O)(O)CCc1cccc(Cl)c1 + Cl (hydrogen chloride): chlorination of the aromatic ring | -120.8
O=S(=O)(O)CCl + O (water) ⇌ O=S(=O)(O)CO + Cl (hydrogen chloride): exchange of chlorine for hydroxyl | 5.3
O=S(=O)(O)CCl + ClCl (chlorine) ⇌ O=S(=O)(O)C(Cl)Cl + Cl (hydrogen chloride): chlorination of a saturated carbon | -89.2
O=S(=O)(O)CF + ClCl (chlorine) ⇌ O=S(=O)(O)C(F)Cl + Cl (hydrogen chloride): chlorination of a saturated carbon | -104.6
O=S(=O)(O)CO + ClCl (chlorine) ⇌ O=S(=O)(O)C(O)Cl + Cl (hydrogen chloride): chlorination of a saturated carbon | -113.0
O=S(=O)(O)CO ⇌ O=CS(=O)(=O)O + [H][H] (hydrogen): loss of hydrogen from the alcohol | 117.9